Conformers (calculated, gas phase, atoms numbered as in the SMILES, hydrogens last, ±0.004 eV)

O=COCCC(F)(F)F:

conformer	shape	relative energy (eV)
1	O1-C2-O3-C4 -1°; C2-O3-C4-C5 81°; O3-C4-C5-C6 175°; C4-C5-C6-F7 -180°	0.000
2	O1-C2-O3-C4 0°; C2-O3-C4-C5 78°; O3-C4-C5-C6 66°; C4-C5-C6-F7 -67°	0.005
3	O1-C2-O3-C4 0°; C2-O3-C4-C5 180°; O3-C4-C5-C6 179°; C4-C5-C6-F7 60°	0.006
4	O1-C2-O3-C4 -179°; C2-O3-C4-C5 109°; O3-C4-C5-C6 -78°; C4-C5-C6-F7 60°	0.221
5	O1-C2-O3-C4 176°; C2-O3-C4-C5 -98°; O3-C4-C5-C6 -178°; C4-C5-C6-F7 -180°	0.226

O=COCCC(F)F:

conformer	shape	relative energy (eV)
1	O1-C2-O3-C4 0°; C2-O3-C4-C5 -177°; O3-C4-C5-C6 -64°; C4-C5-C6-F7 -180°	0.000
2	O1-C2-O3-C4 -1°; C2-O3-C4-C5 84°; O3-C4-C5-C6 63°; C4-C5-C6-F7 62°	0.003
3	O1-C2-O3-C4 0°; C2-O3-C4-C5 82°; O3-C4-C5-C6 -177°; C4-C5-C6-F7 -177°	0.033
4	O1-C2-O3-C4 0°; C2-O3-C4-C5 95°; O3-C4-C5-C6 -66°; C4-C5-C6-F7 76°	0.041
5	O1-C2-O3-C4 0°; C2-O3-C4-C5 180°; O3-C4-C5-C6 -180°; C4-C5-C6-F7 -59°	0.045

O=COCCC1CCC1:

conformer	shape	relative energy (eV)
1	O1-C2-O3-C4 0°; C2-O3-C4-C5 -178°; O3-C4-C5-C6 64°; C4-C5-C6-C7 66°	0.000
2	O1-C2-O3-C4 0°; C2-O3-C4-C5 104°; O3-C4-C5-C6 -69°; C4-C5-C6-C7 -173°	0.006
3	O1-C2-O3-C4 0°; C2-O3-C4-C5 83°; O3-C4-C5-C6 179°; C4-C5-C6-C7 69°	0.008
4	O1-C2-O3-C4 1°; C2-O3-C4-C5 83°; O3-C4-C5-C6 177°; C4-C5-C6-C7 -173°	0.011
5	O1-C2-O3-C4 0°; C2-O3-C4-C5 179°; O3-C4-C5-C6 -180°; C4-C5-C6-C7 -69°	0.011

O=COCCCF:

conformer	shape	relative energy (eV)
1	O1-C2-O3-C4 1°; C2-O3-C4-C5 -83°; O3-C4-C5-C6 -64°; C4-C5-C6-F7 -63°	0.000
2	O1-C2-O3-C4 0°; C2-O3-C4-C5 179°; O3-C4-C5-C6 65°; C4-C5-C6-F7 62°	0.004
3	O1-C2-O3-C4 0°; C2-O3-C4-C5 81°; O3-C4-C5-C6 179°; C4-C5-C6-F7 -62°	0.016
4	O1-C2-O3-C4 0°; C2-O3-C4-C5 178°; O3-C4-C5-C6 -179°; C4-C5-C6-F7 -63°	0.035
5	O1-C2-O3-C4 0°; C2-O3-C4-C5 179°; O3-C4-C5-C6 63°; C4-C5-C6-F7 176°	0.039

O=COCCS:

conformer	shape	relative energy (eV)
1	O1-C2-O3-C4 0°; C2-O3-C4-C5 82°; O3-C4-C5-S6 177°; C4-C5-S6-H12 68°	0.000
2	O1-C2-O3-C4 -1°; C2-O3-C4-C5 -180°; O3-C4-C5-S6 66°; C4-C5-S6-H12 -61°	0.008
3	O1-C2-O3-C4 1°; C2-O3-C4-C5 -80°; O3-C4-C5-S6 -177°; C4-C5-S6-H12 69°	0.013
4	O1-C2-O3-C4 0°; C2-O3-C4-C5 82°; O3-C4-C5-S6 64°; C4-C5-S6-H12 -59°	0.017
5	O1-C2-O3-C4 0°; C2-O3-C4-C5 179°; O3-C4-C5-S6 179°; C4-C5-S6-H12 66°	0.025

O=COCC[N+](=O)[O-]:

conformer	shape	relative energy (eV)
1	O1-C2-O3-C4 0°; C2-O3-C4-C5 79°; O3-C4-C5-N6 62°; C4-C5-N6-O7 57°	0.000
2	O1-C2-O3-C4 2°; C2-O3-C4-C5 -179°; O3-C4-C5-N6 -65°; C4-C5-N6-O7 140°	0.016
3	O1-C2-O3-C4 2°; C2-O3-C4-C5 -79°; O3-C4-C5-N6 -170°; C4-C5-N6-O7 -86°	0.080
4	O1-C2-O3-C4 0°; C2-O3-C4-C5 180°; O3-C4-C5-N6 -180°; C4-C5-N6-O7 89°	0.086
5	O1-C2-O3-C4 176°; C2-O3-C4-C5 -102°; O3-C4-C5-N6 -179°; C4-C5-N6-O7 93°	0.302